Geometry and vibrations (calculated, isolated molecules, Å, at the energy minimum):

CSCC(=O)Cc1cccs1, C8H10OS2:

21
C8H10OS2
C -1.596 -1.445 2.849
C -1.372 -0.530 0.723
C -1.161 -1.631 1.508
S 1.227 2.166 -1.467
H -1.522 -2.197 3.619
C 0.526 -0.369 -0.849
C -0.987 -0.343 -0.716
H 2.313 0.523 -0.074
C -2.124 -0.203 3.059
H 3.258 1.289 -2.417
H 0.809 1.178 0.631
C 1.282 0.804 -0.276
H 2.261 2.185 -3.580
H -0.708 -2.538 1.135
H 1.824 0.522 -3.137
S -2.097 0.736 1.629
H -1.391 -1.142 -1.334
O 1.103 -1.275 -1.411
C 2.244 1.456 -2.774
H -2.531 0.203 3.969
H -1.358 0.612 -1.089

Harmonic vibrations (cm^-1): 19, 28, 52, 88, 105, 151, 175, 244, 267, 296, 390, 479, 504, 565, 576, 649, 698, 709, 740, 759, 779, 815, 854, 870, 897, 920, 948, 986, 1018, 1058, 1094, 1109, 1157, 1206, 1232, 1274, 1286, 1322, 1364, 1394, 1458, 1474, 1474, 1475, 1491, 1574, 1759, 3049, 3063, 3069, 3124, 3138, 3142, 3151, 3208, 3225, 3257
Zero-point energy: 101.8 kcal/mol
Entropy at 298.15 K (vibrations below 60 cm^-1 counted as 60): 459.7 J/(mol K)
Rotational constants (GHz): 1.833, 0.446, 0.391

O=C/C=C/[C@H](O)[C@@H]1CO1, C6H8O3:

17
C6H8O3
O 0.336 -0.203 1.674
H 0.563 1.872 -0.979
H 1.864 0.072 0.392
H -0.558 0.150 1.756
C 0.318 2.588 1.082
H 0.567 2.317 2.099
H -0.831 -2.135 0.553
C 0.389 1.565 0.046
H 0.427 3.628 0.810
H -0.618 -2.367 -2.562
C 0.253 -0.794 -0.675
C -0.968 -2.694 -1.566
C -0.523 -1.856 -0.445
O -1.663 -3.677 -1.445
H 0.548 -0.567 -1.696
O -0.876 1.963 0.573
C 0.773 0.137 0.384

Harmonic vibrations (cm^-1): 51, 94, 130, 151, 203, 268, 320, 325, 389, 476, 574, 630, 693, 782, 835, 909, 918, 997, 1011, 1023, 1042, 1103, 1136, 1164, 1174, 1177, 1234, 1273, 1294, 1326, 1328, 1418, 1426, 1445, 1530, 1696, 1755, 2919, 3038, 3128, 3132, 3143, 3208, 3229, 3758
Zero-point energy: 84.1 kcal/mol
Entropy at 298.15 K (vibrations below 60 cm^-1 counted as 60): 394.3 J/(mol K)
Rotational constants (GHz): 4.541, 0.707, 0.683

CC(=O)[C@]1(CN)CCCN[C@@H]1C, C9H18N2O:

30
C9H18N2O
H -0.006 -2.674 0.280
H 1.313 1.396 1.767
H -0.482 0.865 3.313
C 0.088 1.529 -0.028
C 2.335 -0.560 0.308
H 2.719 0.459 0.376
H -1.698 -2.721 0.777
C -0.986 -2.229 0.113
H -1.073 -1.176 2.382
C -0.771 0.154 -1.921
C -0.682 0.822 2.243
H 0.746 0.396 -3.242
H 0.867 2.040 -0.592
C 1.279 -0.628 -0.760
O 1.485 -1.259 -1.779
H 1.902 -0.814 1.275
H -0.593 1.217 -3.654
H 3.145 -1.234 0.045
H -1.704 1.197 2.075
C -0.064 0.085 -0.559
H -0.959 -0.857 -2.287
H -0.843 2.044 -0.282
H -1.975 -0.332 0.269
H -1.736 0.637 -1.763
N -0.007 0.960 -2.872
C 0.303 1.681 1.476
H 0.174 2.730 1.746
C -0.957 -0.737 0.410
H -1.286 -2.435 -0.911
N -0.532 -0.556 1.794

Harmonic vibrations (cm^-1): 50, 100, 152, 168, 197, 207, 226, 244, 261, 288, 306, 335, 357, 372, 428, 439, 450, 524, 549, 603, 644, 666, 782, 830, 851, 887, 894, 923, 950, 982, 982, 1022, 1043, 1064, 1080, 1095, 1136, 1139, 1155, 1179, 1190, 1219, 1222, 1252, 1294, 1313, 1352, 1361, 1371, 1378, 1385, 1399, 1414, 1426, 1428, 1474, 1480, 1480, 1488, 1499, 1503, 1507, 1511, 1513, 1654, 1741, 2903, 2932, 3023, 3032, 3042, 3044, 3054, 3078, 3084, 3098, 3111, 3111, 3123, 3143, 3159, 3512, 3522, 3597
Zero-point energy: 170.1 kcal/mol
Entropy at 298.15 K (vibrations below 60 cm^-1 counted as 60): 451.2 J/(mol K)
Rotational constants (GHz): 1.210, 0.816, 0.763

CN[C@H]1CNCN[C@H]1C[C@@H](CCO)Cc1nc[nH]n1, C12H24N6O:

43
C12H24N6O
H -2.050 0.445 1.161
C -0.311 -0.190 2.006
H -0.912 4.842 -0.608
H 0.163 1.189 0.443
H 2.194 0.832 1.298
C 0.508 -1.221 -2.891
N -0.601 3.133 -1.696
C -2.089 3.160 -0.063
H 0.002 0.599 2.716
H -1.192 -0.847 -0.429
H 1.920 -2.786 -3.342
N -1.757 -0.220 1.868
N 1.838 0.040 0.779
N 1.668 -1.543 2.680
H 2.864 -0.755 -3.943
H -1.780 0.201 -2.548
N -2.143 1.940 -0.555
C 0.213 -1.517 2.555
C -2.457 0.049 3.111
H 0.323 -1.705 -0.413
H 1.954 -0.878 3.391
H 0.455 -0.816 -3.907
H 2.020 -2.188 -1.687
C 2.292 -1.190 1.414
H -2.277 -0.753 3.827
H -3.528 0.085 2.924
C 0.243 -0.113 -1.871
N -1.175 3.881 -0.726
H 2.106 -2.018 0.728
H -0.090 -2.321 1.880
H -0.277 -1.980 -2.819
O 2.939 -1.008 -3.021
H -2.679 3.552 0.748
C 0.378 0.143 0.671
H 3.368 -1.119 1.557
H -2.153 0.993 3.587
C -1.209 1.966 -1.557
C 1.864 -1.886 -2.722
H -0.573 1.176 -3.389
C -0.874 0.794 -2.413
C -0.112 -0.708 -0.502
H 1.158 0.476 -1.769
H -0.230 -1.732 3.527

Harmonic vibrations (cm^-1): 28, 37, 40, 56, 76, 96, 100, 116, 136, 138, 171, 188, 208, 258, 274, 296, 310, 339, 341, 360, 370, 409, 439, 463, 468, 513, 531, 551, 606, 650, 682, 720, 749, 795, 801, 830, 842, 846, 867, 886, 901, 922, 935, 981, 993, 995, 996, 1006, 1027, 1045, 1056, 1087, 1102, 1108, 1119, 1121, 1135, 1139, 1151, 1171, 1177, 1185, 1197, 1208, 1221, 1241, 1255, 1279, 1291, 1307, 1318, 1326, 1338, 1353, 1355, 1369, 1378, 1380, 1389, 1400, 1402, 1411, 1415, 1425, 1460, 1470, 1481, 1483, 1487, 1488, 1497, 1499, 1500, 1500, 1506, 1515, 1517, 1548, 1559, 2873, 2946, 3002, 3020, 3040, 3041, 3044, 3046, 3051, 3055, 3062, 3073, 3090, 3094, 3102, 3102, 3114, 3120, 3265, 3492, 3497, 3519, 3678, 3840
Zero-point energy: 240.0 kcal/mol
Entropy at 298.15 K (vibrations below 60 cm^-1 counted as 60): 593.7 J/(mol K)
Rotational constants (GHz): 0.363, 0.350, 0.212

CN[C@H]1CNCN[C@@H]1C[C@H](CCO)Cc1nc[nH]n1, C12H24N6O:

43
C12H24N6O
H 1.168 -0.296 0.620
C -0.092 -0.299 -2.586
C -0.566 0.928 1.932
O -2.143 -1.475 -1.858
H 2.623 0.842 -0.787
H 0.195 0.291 -3.463
H -1.386 -1.668 1.491
H 1.521 3.548 2.308
H -1.980 -0.451 -3.569
H 1.563 2.025 3.188
H 0.187 -1.472 -0.223
N 3.157 -1.417 -3.020
H -2.087 -1.346 -0.896
H 3.835 -3.838 -0.985
C 2.769 -0.989 -1.828
N -1.870 -0.956 0.953
C -0.931 0.139 0.671
H 2.338 0.937 -2.528
H -3.577 0.184 1.056
H -3.434 0.339 3.517
C 0.312 -0.403 -0.045
C 3.518 -2.913 -1.434
H -0.280 2.723 1.027
H 0.213 3.142 3.426
H -3.662 -1.363 1.923
C 0.907 2.732 2.682
C -3.023 -0.509 1.706
N 3.633 -2.653 -2.744
H 0.316 1.344 -1.273
H 0.031 0.274 2.576
H -2.389 2.046 2.073
H 4.004 -3.226 -3.479
C 0.627 0.299 -1.374
N 0.270 2.059 1.560
H 0.270 -1.314 -2.765
H -1.587 1.795 3.635
C -1.837 1.315 2.690
C 2.142 0.348 -1.633
C -1.617 -0.359 -2.545
N 2.977 -1.886 -0.815
N -2.621 0.117 2.957
H -1.470 0.829 0.010
H -2.026 0.579 -2.150

Harmonic vibrations (cm^-1): 19, 29, 46, 58, 59, 76, 92, 107, 144, 193, 202, 213, 229, 255, 274, 285, 296, 339, 386, 389, 404, 440, 449, 473, 492, 522, 538, 589, 632, 679, 684, 724, 754, 785, 824, 831, 837, 855, 868, 915, 919, 950, 954, 975, 987, 993, 997, 1018, 1049, 1057, 1082, 1095, 1104, 1112, 1120, 1135, 1150, 1156, 1165, 1172, 1178, 1191, 1200, 1210, 1232, 1244, 1264, 1285, 1290, 1304, 1312, 1320, 1324, 1345, 1353, 1361, 1373, 1382, 1401, 1406, 1412, 1416, 1424, 1460, 1465, 1471, 1472, 1480, 1483, 1486, 1490, 1499, 1501, 1503, 1504, 1513, 1514, 1529, 1560, 2911, 2958, 2979, 2988, 2992, 3014, 3015, 3029, 3050, 3054, 3070, 3074, 3077, 3090, 3098, 3104, 3107, 3122, 3267, 3495, 3505, 3528, 3555, 3681
Zero-point energy: 240.3 kcal/mol
Entropy at 298.15 K (vibrations below 60 cm^-1 counted as 60): 590.2 J/(mol K)
Rotational constants (GHz): 0.553, 0.217, 0.186

Oc1ccnc(O[C@H]2CCN[C@@H]3NCC[C@H]32)c1, C12H17N3O2:

34
C12H17N3O2
H 2.038 0.012 0.123
C -0.813 0.930 2.572
H 1.957 -2.328 1.056
C 0.488 -3.084 -0.343
H -0.548 0.829 -3.896
C 1.611 -2.114 0.044
H -1.983 -1.340 -3.126
C -0.558 -1.418 -1.657
N 0.992 1.744 1.203
N -1.054 -0.989 -2.949
H 1.330 -0.608 -2.153
H -1.449 0.094 2.826
C 0.167 0.786 1.581
H -0.783 1.201 -0.916
H 0.869 -4.104 -0.356
O 0.231 -0.433 1.009
C -0.144 0.894 -1.744
N -0.138 -2.803 -1.638
C 1.191 -0.649 -0.044
C 0.556 -0.413 -1.402
H -1.301 -1.314 -0.852
C -1.003 0.492 -2.964
C -0.922 2.160 3.188
H 1.546 3.702 1.504
O -1.833 2.420 4.156
H -0.134 4.165 3.280
C 0.862 2.929 1.827
C -0.064 3.197 2.811
H -0.296 -3.042 0.415
H 2.460 -2.255 -0.630
H 0.537 1.714 -1.958
H 0.530 -2.937 -2.391
H -2.348 1.627 4.325
H -1.998 0.936 -2.903

Harmonic vibrations (cm^-1): 31, 45, 68, 94, 147, 176, 179, 226, 238, 283, 302, 349, 383, 405, 432, 467, 473, 493, 527, 531, 592, 608, 643, 668, 717, 743, 804, 806, 823, 827, 845, 866, 883, 905, 909, 927, 941, 984, 988, 1007, 1022, 1041, 1063, 1076, 1110, 1116, 1130, 1143, 1169, 1186, 1188, 1206, 1219, 1230, 1247, 1280, 1301, 1306, 1310, 1335, 1344, 1351, 1369, 1373, 1382, 1387, 1397, 1409, 1413, 1437, 1472, 1475, 1485, 1497, 1499, 1527, 1537, 1645, 1658, 2950, 3013, 3033, 3034, 3047, 3062, 3073, 3087, 3102, 3111, 3125, 3181, 3194, 3228, 3484, 3563, 3833
Zero-point energy: 182.7 kcal/mol
Entropy at 298.15 K (vibrations below 60 cm^-1 counted as 60): 496.9 J/(mol K)
Rotational constants (GHz): 0.893, 0.279, 0.255